# Conformers of O=S(=O)(c1ccsn1)[C@H]1Cc2cnnnc2C1 (calculated, gas phase, atoms numbered as in the SMILES, hydrogens last, ±0.004 eV)

conformer,shape,relative energy (eV)
1,O1-S2-C4-C5 12°; O1-S2-C9-C10 -177°,0.000
2,O1-S2-C4-C5 -9°; O1-S2-C9-C10 55°,0.031
3,O1-S2-C4-C5 26°; O1-S2-C9-C10 -69°,0.049
4,O1-S2-C4-C5 -111°; O1-S2-C9-C10 67°,0.054
5,O1-S2-C4-C5 22°; O1-S2-C9-C10 -68°,0.054